**Bond dissociation enthalpy by substituent, computed (gas phase, 298.15 K, ±1.8 kJ/mol)**

substituent: molecule; product; bond dissociation enthalpy (kJ/mol)
cyanomethyl: CP(C)CC(=O)CCC#N; CP(C)[CH]C(=O)CCC#N + [H]; 370.2
hydroxy: CP(C)CC(=O)CO; CP(C)[CH]C(=O)CO + [H]; 370.3
4-chlorophenyl: CP(C)CC(=O)Cc1ccc(Cl)cc1; CP(C)[CH]C(=O)Cc1ccc(Cl)cc1 + [H]; 371.9
H: CC(=O)CP(C)C; CC(=O)[CH]P(C)C + [H]; 372.8
vinyl: C=CCC(=O)CP(C)C; C=CCC(=O)[CH]P(C)C + [H]; 373.6